Conformers (calculated, gas phase, atoms numbered as in the SMILES, hydrogens last, ±0.4 kJ/mol)

O=C1OC[C@H](CCO)[C@H]1[C@H]1CO1

conformer,shape,energy above the lowest (kJ/mol)
1,C4-C5-C6-C7 -175°; C5-C6-C7-O8 79°; C6-C7-O8-H20 -94°; C5-C9-C10-C11 -154°; hydrogen bond O8-H···O12 1.84 Å,0.00
2,C4-C5-C6-C7 -173°; C5-C6-C7-O8 -52°; C6-C7-O8-H20 117°; C5-C9-C10-C11 -158°; hydrogen bond O8-H···O12 2.14 Å,1.84
3,C4-C5-C6-C7 -70°; C5-C6-C7-O8 -67°; C6-C7-O8-H20 -26°; C5-C9-C10-C11 -140°; hydrogen bond O8-H···O12 2.01 Å,4.43
4,C4-C5-C6-C7 67°; C5-C6-C7-O8 -62°; C6-C7-O8-H20 -75°; C5-C9-C10-C11 -150°,7.05
5,C4-C5-C6-C7 62°; C5-C6-C7-O8 58°; C6-C7-O8-H20 68°; C5-C9-C10-C11 -149°,8.38

O=C1OC[C@H](CCO)[C@@H]1[C@H]1CO1

conformer,shape,energy above the lowest (kJ/mol)
1,C4-C5-C6-C7 165°; C5-C6-C7-O8 62°; C6-C7-O8-H20 -180°; C5-C9-C10-C11 -135°,0.00
2,C4-C5-C6-C7 71°; C5-C6-C7-O8 -64°; C6-C7-O8-H20 -177°; C5-C9-C10-C11 -138°,2.91
3,C4-C5-C6-C7 173°; C5-C6-C7-O8 -60°; C6-C7-O8-H20 -177°; C5-C9-C10-C11 -136°,3.26
4,C4-C5-C6-C7 165°; C5-C6-C7-O8 63°; C6-C7-O8-H20 88°; C5-C9-C10-C11 -134°,6.01
5,C4-C5-C6-C7 173°; C5-C6-C7-O8 180°; C6-C7-O8-H20 179°; C5-C9-C10-C11 -139°,6.33

O=C1OC[C@H](CCO)[C@@H]1[C@@H]1CO1

conformer,shape,energy above the lowest (kJ/mol)
1,C4-C5-C6-C7 164°; C5-C6-C7-O8 52°; C6-C7-O8-H20 49°; C5-C9-C10-C11 152°; hydrogen bond O8-H···O12 1.95 Å,0.00
2,C4-C5-C6-C7 174°; C5-C6-C7-O8 -59°; C6-C7-O8-H20 179°; C5-C9-C10-C11 158°,7.97
3,C4-C5-C6-C7 69°; C5-C6-C7-O8 -64°; C6-C7-O8-H20 -178°; C5-C9-C10-C11 155°,8.72
4,C4-C5-C6-C7 -46°; C5-C6-C7-O8 -68°; C6-C7-O8-H20 156°; C5-C9-C10-C11 139°,10.48
5,C4-C5-C6-C7 173°; C5-C6-C7-O8 -59°; C6-C7-O8-H20 -73°; C5-C9-C10-C11 155°,10.55

C=CCC(=O)c1cccc(N(C)C)c1

conformer,shape,energy above the lowest (kJ/mol)
1,C1-C2-C3-C4 128°; C2-C3-C4-O5 4°; C3-C4-C6-C7 -3°; C9-C10-N11-C12 -164°,0.00
2,C1-C2-C3-C4 128°; C2-C3-C4-O5 6°; C3-C4-C6-C7 -3°; C9-C10-N11-C12 163°,0.04
3,C1-C2-C3-C4 -126°; C2-C3-C4-O5 -92°; C3-C4-C6-C7 -5°; C9-C10-N11-C12 164°,1.50
4,C1-C2-C3-C4 -111°; C2-C3-C4-O5 107°; C3-C4-C6-C7 -9°; C9-C10-N11-C12 -19°,1.66

Oc1cccnc1F

conformer,shape,energy above the lowest (kJ/mol)
1,H9-O1-C2-C3 -179°,0.00
2,H9-O1-C2-C3 0°,13.43

O=C(O)C[C@H](O)C(=O)CC1CC1

conformer,shape,energy above the lowest (kJ/mol)
1,O1-C2-O3-H13 0°; O1-C2-C4-C5 -8°; C2-C4-C5-O6 63°; C4-C5-O6-H17 -59°; C4-C5-C7-O8 -40°; hydrogen bond O6-H···O1 2.10 Å,0.00
2,O1-C2-O3-H13 0°; O1-C2-C4-C5 38°; C2-C4-C5-O6 67°; C4-C5-O6-H17 -133°; C4-C5-C7-O8 132°; hydrogen bond O6-H···O8 1.97 Å,0.95
3,O1-C2-O3-H13 0°; O1-C2-C4-C5 -20°; C2-C4-C5-O6 63°; C4-C5-O6-H17 -57°; C4-C5-C7-O8 -17°; hydrogen bond O6-H···O1 2.03 Å,1.70
4,O1-C2-O3-H13 1°; O1-C2-C4-C5 9°; C2-C4-C5-O6 -62°; C4-C5-O6-H17 63°; C4-C5-C7-O8 -39°; hydrogen bond O6-H···O1 2.09 Å,1.74
5,O1-C2-O3-H13 0°; O1-C2-C4-C5 -17°; C2-C4-C5-O6 63°; C4-C5-O6-H17 -55°; C4-C5-C7-O8 -24°; hydrogen bond O6-H···O1 2.03 Å,2.18